## Dissociation curves (computed, gas phase, molecules kept rigid in the shapes that they have in contact, zero with the same shapes far apart, ±0.1 kcal/mol)

### CC(=O)C1CC1 and c1ccoc1, C···C

distance (Å): energy (kcal/mol)
2.85: -1.5
3.05: -3.5
3.25: -3.9
3.45: -3.7
3.65: -3.2
3.95: -2.4
4.25: -1.8
4.75: -1.0
5.25: -0.6
6.25: -0.2
7.25: -0.1
9.25: 0.0

### ClC1=NCCO1 and Clc1ccccc1, C···C

2.97: -2.6
3.17: -5.2
3.37: -5.8
3.57: -5.4
3.77: -4.8
4.07: -3.7
4.37: -2.8
4.87: -1.7
5.37: -1.1
6.37: -0.5
7.37: -0.3
9.37: -0.1

### C=CC#[N+][O-] and ClC(Cl)Cl, N···Cl

3.08: -3.4
3.28: -5.6
3.48: -6.1
3.68: -5.8
3.88: -5.2
4.18: -4.2
4.48: -3.3
4.98: -2.2
5.48: -1.5
6.48: -0.7
7.48: -0.3
9.48: -0.1

### C/C=C/C=C=O and ClC(Cl)Cl, C···Cl

3.27: -2.0
3.47: -4.0
3.67: -4.4
3.87: -4.2
4.07: -3.6
4.37: -2.8
4.67: -2.0
5.17: -1.2
5.67: -0.7
6.67: -0.3
7.67: -0.1
9.67: 0.0

### CC[C@@H](Cl)CCl and ClC(Cl)Cl, Cl···Cl

3.53: -2.7
3.73: -4.1
3.93: -4.4
4.13: -4.2
4.33: -3.7
4.63: -3.0
4.93: -2.2
5.43: -1.3
5.93: -0.8
6.93: -0.3
7.93: -0.1
9.93: 0.0

### C=C(F)C1CC1 and CSC, H···S

2.36: -1.7
2.56: -3.4
2.76: -3.8
2.96: -3.6
3.16: -3.1
3.46: -2.4
3.76: -1.8
4.26: -1.1
4.76: -0.7
5.76: -0.3
6.76: -0.2
8.76: -0.1